**Geometry (computed, isolated molecules, Å, at the energy minimum)**

24
C5H13NO3SSi
H 1.204 -1.399 -2.660
H -0.667 -2.600 -1.560
Si -0.338 0.725 0.799
C 0.986 0.457 2.080
H 0.956 2.288 -0.609
O 0.613 -3.086 -0.544
C -2.012 0.682 1.592
H -0.782 2.459 -0.890
S 1.120 -1.710 -0.298
H 2.778 -1.873 -1.958
N -0.195 -0.663 -0.333
O -1.966 0.123 -1.514
H -2.084 1.478 2.335
H 1.994 0.517 1.668
C 1.903 -1.238 -1.842
H 2.196 -0.192 -1.776
H -0.039 3.151 0.560
C -1.197 -0.782 -1.319
H -2.801 0.822 0.857
H 0.893 1.239 2.836
H -2.176 -0.267 2.104
C -0.022 2.302 -0.126
O -1.250 -1.928 -1.987
H 0.884 -0.505 2.583
SMILES: C[S@](=O)N(C(=O)O)[Si](C)(C)C

43
C16H24N2S
H -0.393 -2.735 0.979
H -0.080 2.439 -0.308
C 0.141 -1.893 0.520
H 2.954 -0.285 1.605
H -1.116 0.530 -1.545
H 0.219 -2.861 -1.398
C -0.956 -0.932 0.043
H 2.666 -2.188 2.852
H 0.484 -1.092 2.481
C 1.942 -0.151 1.216
H -0.629 0.727 2.162
H 1.673 1.235 2.821
H 3.470 -2.352 0.500
H 1.374 -3.324 2.493
C -3.413 3.847 -3.538
C -4.019 3.146 -1.474
H -1.582 -1.501 -0.648
S -2.323 2.152 0.392
H 0.513 0.260 -1.031
H 3.423 -3.935 1.252
H -1.328 3.631 -4.016
C 1.862 -3.597 -0.204
C 0.925 -2.481 -0.655
N -4.385 3.672 -2.630
C -2.683 2.795 -1.200
H -0.254 2.429 2.148
H 2.435 -3.976 -1.051
C -0.056 1.489 1.629
C 1.995 -2.533 2.062
C -0.506 0.358 -0.659
N -1.724 2.966 -2.102
H 1.264 -4.431 0.175
C 1.436 1.191 1.755
H -4.788 2.988 -0.729
H -3.698 4.272 -4.490
C -0.587 1.621 0.204
H 1.508 -1.703 -1.155
C 1.094 -1.373 1.617
H 2.059 -0.103 0.135
H -1.611 -0.680 0.881
C -2.104 3.492 -3.274
C 2.795 -3.115 0.901
H 2.002 1.999 1.284
SMILES: c1cnc(S[C@H]2CCC[C@@H]3CCCC[C@@H]3CC2)cn1

16
C3H5N3O4S
O 1.333 -0.666 1.722
H -1.227 2.671 0.459
S 0.718 0.130 -1.097
H 0.774 1.353 0.744
H -0.656 -1.422 0.115
C -1.963 0.719 0.695
N -2.549 -0.108 1.251
O -0.168 0.134 -2.211
O 2.129 0.201 -1.220
H -1.545 1.807 -1.045
O 1.852 -2.655 1.020
N 0.255 1.351 -0.125
H 0.560 -2.216 -0.950
C -1.151 1.707 -0.037
N 1.268 -1.595 0.926
C 0.369 -1.413 -0.247
SMILES: N#CCNS(=O)(=O)C[N+](=O)[O-]

36
C10H22O2Si2
H -2.363 -1.502 -0.743
H -1.777 0.023 -0.095
C -2.247 -0.924 0.174
O 0.280 -1.338 -1.894
H 2.148 0.257 -2.675
C 1.098 -0.787 -1.183
H 2.869 0.382 -1.037
H 0.184 3.259 0.568
H 3.178 3.321 -1.226
H 0.940 -2.952 1.488
H -1.087 1.218 -2.275
C 0.573 2.252 0.411
H -3.110 -3.195 2.387
H -0.208 1.549 0.705
Si -1.252 -1.866 1.438
H -1.844 -0.446 3.374
H -0.299 0.056 2.680
H -1.567 -4.010 2.637
H 0.203 -3.058 -0.145
H -0.142 2.012 -3.529
C 2.294 3.347 -1.864
C -0.428 2.064 -2.477
C 0.414 -2.407 0.703
C -2.150 -3.427 1.923
H 2.620 3.220 -2.897
H -0.379 -1.375 3.699
C 1.252 -1.258 0.281
H -2.342 -4.056 1.053
C -0.913 -0.809 2.935
H 1.848 4.339 -1.775
H -0.999 2.982 -2.328
C 1.942 0.355 -1.609
H 1.420 2.100 1.079
O 2.008 -0.654 1.017
H -3.239 -0.699 0.569
Si 1.072 2.028 -1.372
SMILES: C[Si](C)(C)CC(=O)C(=O)C[Si](C)(C)C

35
C14H20O
H -1.339 2.578 2.646
H 0.690 3.510 3.728
C -0.615 0.593 2.395
H -1.547 0.038 2.545
H 2.068 -0.422 -4.865
C 0.182 -2.705 -1.540
H 1.443 1.917 3.702
H -0.758 0.448 -3.916
H -2.158 1.235 4.579
C 0.725 2.563 3.190
H -0.479 -1.906 1.681
H 1.089 2.759 2.184
H 0.652 -2.257 -4.007
H -0.421 -0.497 -5.366
C -0.650 1.908 3.163
C -0.619 -0.565 -4.296
H -0.129 -3.869 0.235
H 0.337 -3.574 -2.168
C 1.844 -0.495 -3.801
C 0.249 -1.432 -2.108
C -0.276 -1.766 0.629
H 2.678 -0.990 -3.306
O -0.464 1.842 0.369
C -0.428 0.749 0.901
C 0.045 -0.331 -1.282
H 0.083 0.677 -1.675
C -0.215 -0.484 0.080
H -1.190 2.599 5.144
H -0.495 0.981 5.113
H 1.769 0.518 -3.404
H -1.553 -1.108 -4.152
C -1.157 1.667 4.580
C 0.539 -1.257 -3.580
C -0.080 -2.874 -0.185
H 0.181 -0.049 2.787
SMILES: CC(C)CC(=O)c1cccc(C(C)C)c1

32
C16H9F3O4
C -0.710 5.187 -1.125
O 0.812 0.291 2.047
H -1.772 -4.495 4.770
O -0.415 -0.614 0.381
C 1.595 0.118 -4.565
H 0.887 4.065 -2.997
C -0.473 -1.670 2.488
H -0.155 -2.842 5.650
C -0.417 1.685 -0.334
C -0.414 4.016 -1.143
F 1.055 -1.081 -4.328
F 2.557 -0.028 -5.453
C -1.383 -2.601 1.989
O 2.141 0.658 -3.454
H 0.673 -1.021 4.170
H -1.060 1.959 0.489
H -2.555 -4.339 2.433
C -0.006 2.653 -1.251
C -1.849 -3.616 2.815
C 0.020 0.383 -0.482
C -1.407 -3.703 4.131
C 0.058 -0.560 1.661
C 1.250 0.983 -2.437
C 0.837 2.307 -2.318
H -1.720 -2.527 0.966
O 1.263 3.206 -3.226
C -0.031 -1.756 3.808
C -0.498 -2.774 4.627
C 0.859 0.020 -1.523
H 1.205 -0.997 -1.626
H -0.988 6.212 -1.076
F 0.637 0.878 -5.086
SMILES: C#Cc1cc(OC(=O)c2ccccc2)cc(OC(F)(F)F)c1O